Isomers of C12H8F6 (calculated, gas phase, 298.15 K, machine-learned potential, ±0.03 eV):

isomer: relative enthalpy (eV)
FC(F)(F)C=C=CCc1ccc(C(F)(F)F)cc1: 0.492
FC(F)(F)c1ccc(C2=C[C@H](C(F)(F)F)C2)cc1: 0.000